Calculated geometry and vibrations (isolated molecules, Å, at the energy minimum)

CO[C@@]1(CCCn2ccnc2)C[C@@H]2CCS[C@@H]2S1, C13H20N2OS2:

Frequencies (harmonic, cm-1): 13, 27, 38, 48, 71, 104, 117, 147, 173, 179, 213, 216, 254, 292, 300, 343, 357, 366, 387, 414, 446, 476, 540, 591, 628, 638, 662, 675, 680, 705, 719, 740, 791, 798, 825, 828, 870, 878, 890, 894, 915, 947, 958, 982, 1008, 1031, 1053, 1068, 1070, 1092, 1092, 1098, 1130, 1138, 1152, 1171, 1179, 1182, 1203, 1217, 1224, 1233, 1260, 1272, 1278, 1296, 1302, 1316, 1322, 1338, 1352, 1358, 1385, 1388, 1394, 1409, 1436, 1470, 1473, 1487, 1488, 1495, 1500, 1505, 1513, 1521, 1537, 1546, 3018, 3041, 3046, 3048, 3049, 3060, 3064, 3080, 3081, 3087, 3097, 3100, 3106, 3110, 3113, 3125, 3146, 3245, 3257, 3278
Zero-point energy: 202.0 kcal/mol
Entropy at 298.15 K (vibrations below 60 cm^-1 counted as 60): 565.8 J/(mol K)
Rotational constants (GHz): 0.866, 0.164, 0.161

38
CO[C@@]1(CCCn2ccnc2)C[C@@H]2CCS[C@@H]2S1
N -4.604 -0.786 -1.870
H 3.637 1.421 -1.469
H -3.732 -2.376 -0.752
H 5.124 1.540 2.271
H -1.385 0.757 -0.503
H -3.928 1.700 0.207
C -0.229 -0.820 -2.325
H -0.808 -1.111 1.843
C 3.071 -0.034 0.068
N -3.625 -0.418 0.091
C -0.729 0.385 0.287
H -0.635 1.191 1.017
H 3.433 1.192 2.644
H 5.178 -0.054 0.477
C 1.713 -0.246 0.729
C -2.817 -0.667 1.271
C 0.653 0.112 -0.300
H -0.008 -1.646 -2.995
H -2.956 0.178 1.945
H -1.281 -0.870 -2.035
C -1.344 -0.853 0.927
C 4.165 1.260 1.841
H 1.583 -1.280 1.050
H 4.224 -0.907 1.693
C -4.073 0.800 -0.361
S 1.290 1.662 -1.068
S 3.663 2.545 0.654
O 0.638 -0.968 -1.213
H -0.040 0.124 -2.840
H 3.199 -0.786 -0.710
H -5.154 1.255 -2.223
C 3.015 1.357 -0.580
H -1.242 -1.704 0.251
H -3.203 -1.555 1.771
C 4.244 -0.033 1.039
H 1.602 0.413 1.592
C -3.967 -1.330 -0.858
C -4.673 0.552 -1.566

CO[C@@]1(CCCn2ccnc2)C[C@@H]2CCS[C@H]2S1, C13H20N2OS2:

Frequencies (harmonic, cm-1): 15, 34, 42, 55, 75, 88, 110, 146, 171, 179, 204, 228, 244, 296, 312, 325, 342, 362, 392, 418, 431, 464, 493, 541, 592, 638, 664, 672, 681, 716, 725, 736, 792, 812, 828, 844, 873, 882, 896, 915, 920, 955, 964, 979, 1008, 1036, 1058, 1084, 1089, 1096, 1111, 1120, 1136, 1136, 1148, 1151, 1180, 1198, 1206, 1220, 1241, 1248, 1261, 1274, 1279, 1291, 1299, 1312, 1324, 1336, 1344, 1363, 1383, 1398, 1407, 1411, 1435, 1472, 1480, 1488, 1492, 1496, 1500, 1507, 1513, 1520, 1539, 1545, 3016, 3034, 3039, 3041, 3042, 3048, 3056, 3056, 3074, 3080, 3086, 3098, 3101, 3109, 3110, 3132, 3145, 3247, 3254, 3275
Zero-point energy: 201.9 kcal/mol
Entropy at 298.15 K (vibrations below 60 cm^-1 counted as 60): 569.0 J/(mol K)
Rotational constants (GHz): 0.959, 0.154, 0.148

38
CO[C@@]1(CCCn2ccnc2)C[C@@H]2CCS[C@H]2S1
O -0.594 0.788 1.122
H -2.418 1.213 0.232
C -0.396 -1.948 2.183
C 0.321 1.969 -3.860
H 1.271 -0.580 1.807
H -1.712 2.452 1.289
H -1.711 -3.041 4.518
H 0.565 -0.951 -1.495
C -1.344 -2.648 1.231
S -2.570 -3.436 2.300
H 0.585 -2.650 4.005
C -0.217 3.923 -3.207
H 0.383 1.031 -4.387
H 1.384 1.682 -0.175
H 1.279 3.978 -1.542
S -1.848 -1.379 0.048
H 0.582 -3.804 2.666
C -0.304 -0.364 0.361
N 1.131 2.249 -2.805
H -0.974 -1.187 2.715
C 0.785 3.507 -2.373
C 1.586 0.837 -0.836
H 1.147 -1.945 0.673
H 2.386 0.257 -0.371
H -0.813 -3.427 0.682
C 2.086 1.356 -2.178
H -0.740 4.863 -3.195
C -1.338 -3.606 3.666
H -1.052 2.207 -0.340
H 2.255 0.530 -2.870
C -0.001 -3.030 3.169
N -0.503 2.953 -4.137
C -1.492 1.710 0.527
H 3.030 1.885 -2.057
H -1.259 -4.653 3.947
C 0.579 -1.229 1.273
C 0.332 -0.017 -0.981
H -0.401 0.502 -1.603